**Conformers of CN(c1csnn1)c1nncc2ccccc12 (computed, isolated molecules, atoms numbered as in the SMILES, hydrogens last, ±0.1 kcal/mol)**

conformer: shape, ΔE (kcal/mol)
1: C1-N2-C3-C4 -125°; C1-N2-C8-N9 17°, 0.00
2: C1-N2-C3-C4 -20°; C1-N2-C8-N9 -31°, 1.38
3: C1-N2-C3-C4 -161°; C1-N2-C8-N9 129°, 1.58